## Computed vibrations (gas phase, harmonic)

### CO[C@@H]1[C@H](/N=N/CSc2c[nH]nn2)SC[C@]1(P(C)C)S(C)(=O)=O, C11H20N5O3PS3

Frequencies (harmonic, cm-1): 21, 33, 49, 57, 65, 78, 83, 96, 117, 135, 150, 160, 163, 174, 189, 195, 214, 221, 235, 243, 252, 253, 260, 271, 274, 287, 303, 311, 338, 351, 366, 373, 399, 454, 488, 492, 509, 542, 587, 600, 640, 669, 686, 702, 718, 723, 736, 761, 776, 799, 805, 825, 836, 868, 886, 909, 933, 951, 970, 981, 986, 988, 1000, 1005, 1014, 1058, 1066, 1095, 1122, 1131, 1158, 1171, 1188, 1189, 1217, 1223, 1234, 1248, 1271, 1278, 1303, 1318, 1322, 1324, 1338, 1348, 1351, 1353, 1394, 1418, 1442, 1455, 1459, 1461, 1471, 1473, 1485, 1487, 1494, 1500, 1513, 1542, 1623, 2991, 3021, 3032, 3034, 3058, 3076, 3078, 3084, 3110, 3113, 3116, 3128, 3137, 3138, 3154, 3155, 3160, 3200, 3292, 3662
Zero-point energy: 866.2 kJ/mol
Entropy at 298.15 K (vibrations below 60 cm^-1 counted as 60): 706.0 J/(mol K)
Rotational constants (GHz): 0.335, 0.153, 0.131

### NC(=O)CNC(=O)c1cccc(C(N)=O)c1, C10H11N3O3

Frequencies (harmonic, cm-1): 26, 39, 44, 56, 93, 142, 161, 175, 208, 257, 299, 321, 346, 382, 404, 415, 424, 440, 479, 491, 538, 552, 566, 626, 654, 681, 692, 737, 742, 782, 800, 835, 868, 897, 940, 955, 1012, 1014, 1017, 1065, 1090, 1117, 1141, 1147, 1189, 1192, 1265, 1308, 1326, 1348, 1360, 1392, 1407, 1457, 1472, 1520, 1566, 1626, 1629, 1634, 1655, 1710, 1759, 1770, 3083, 3159, 3182, 3202, 3203, 3217, 3536, 3603, 3659, 3707, 3736
Zero-point energy: 553.5 kJ/mol
Entropy at 298.15 K (vibrations below 60 cm^-1 counted as 60): 516.6 J/(mol K)
Rotational constants (GHz): 1.203, 0.232, 0.207

### C[C@@](CC(=O)Nc1cccnn1)(NN)C1COC1, C11H17N5O2

Frequencies (harmonic, cm-1): 23, 34, 43, 59, 82, 107, 126, 147, 176, 204, 238, 251, 256, 277, 325, 355, 362, 383, 388, 390, 432, 479, 532, 566, 583, 624, 640, 665, 736, 765, 806, 813, 831, 846, 855, 885, 899, 923, 941, 956, 969, 992, 1015, 1018, 1036, 1040, 1051, 1066, 1072, 1100, 1116, 1126, 1154, 1162, 1173, 1184, 1205, 1219, 1234, 1250, 1275, 1296, 1308, 1314, 1326, 1343, 1362, 1391, 1410, 1414, 1478, 1484, 1492, 1508, 1525, 1539, 1547, 1552, 1614, 1625, 1667, 1731, 3030, 3034, 3053, 3070, 3074, 3101, 3106, 3127, 3128, 3141, 3199, 3214, 3256, 3453, 3483, 3576, 3610
Zero-point energy: 765.9 kJ/mol
Entropy at 298.15 K (vibrations below 60 cm^-1 counted as 60): 554.4 J/(mol K)
Rotational constants (GHz): 0.968, 0.198, 0.180

### CC(C)[P@@H]COc1ccccc1, C10H15OP

Frequencies (harmonic, cm-1): 19, 36, 52, 97, 136, 216, 224, 244, 277, 305, 316, 360, 407, 420, 477, 513, 564, 622, 639, 662, 703, 746, 765, 802, 831, 840, 900, 912, 936, 977, 982, 986, 996, 1014, 1041, 1061, 1071, 1104, 1137, 1170, 1193, 1194, 1253, 1276, 1285, 1321, 1348, 1351, 1359, 1404, 1422, 1482, 1492, 1493, 1500, 1509, 1516, 1532, 1636, 1650, 2414, 3026, 3028, 3044, 3058, 3099, 3103, 3108, 3110, 3114, 3183, 3190, 3202, 3210, 3219
Zero-point energy: 597.4 kJ/mol
Entropy at 298.15 K (vibrations below 60 cm^-1 counted as 60): 467.1 J/(mol K)
Rotational constants (GHz): 1.497, 0.441, 0.428